Conformers (calculated, gas phase, atoms numbered as in the SMILES, hydrogens last, from a machine-learned potential, ±0.1 kcal/mol)

CCOC[Si@@](C)(Oc1nnon1)[C@](C)(C#N)NN:

conformer: shape, energy above the lowest (kcal/mol)
- 1: C1-C2-O3-C4 180°; C2-O3-C4-Si5 179°; O3-C4-Si5-C6 52°; C4-Si5-O7-C8 50°; Si5-O7-C8-N9 -49°, 0.00
- 2: C1-C2-O3-C4 -178°; C2-O3-C4-Si5 165°; O3-C4-Si5-C6 -153°; C4-Si5-O7-C8 -33°; Si5-O7-C8-N9 -29°, 0.63
- 3: C1-C2-O3-C4 -179°; C2-O3-C4-Si5 -177°; O3-C4-Si5-C6 77°; C4-Si5-O7-C8 45°; Si5-O7-C8-N9 -179°; hydrogen bond N17-H···O3 2.18 Å, 1.01
- 4: C1-C2-O3-C4 -179°; C2-O3-C4-Si5 173°; O3-C4-Si5-C6 49°; C4-Si5-O7-C8 37°; Si5-O7-C8-N9 173°, 1.07
- 5: C1-C2-O3-C4 -74°; C2-O3-C4-Si5 -175°; O3-C4-Si5-C6 75°; C4-Si5-O7-C8 -171°; Si5-O7-C8-N9 45°; hydrogen bond N17-H···O3 2.25 Å, 2.11

COCCC(=N)OCCC#N:

- 1: C1-O2-C3-C4 179°; O2-C3-C4-C5 67°; C3-C4-C5-N6 -23°; C4-C5-O7-C8 178°; C5-O7-C8-C9 78°; hydrogen bond N6-H···O2 2.18 Å, 0.00
- 2: C1-O2-C3-C4 -178°; O2-C3-C4-C5 -67°; C3-C4-C5-N6 25°; C4-C5-O7-C8 -177°; C5-O7-C8-C9 76°; hydrogen bond N6-H···O2 2.17 Å, 0.18
- 3: C1-O2-C3-C4 -180°; O2-C3-C4-C5 -68°; C3-C4-C5-N6 25°; C4-C5-O7-C8 -175°; C5-O7-C8-C9 -80°; hydrogen bond N6-H···O2 2.18 Å, 0.37
- 4: C1-O2-C3-C4 177°; O2-C3-C4-C5 -58°; C3-C4-C5-N6 122°; C4-C5-O7-C8 177°; C5-O7-C8-C9 -78°, 0.53
- 5: C1-O2-C3-C4 179°; O2-C3-C4-C5 68°; C3-C4-C5-N6 -24°; C4-C5-O7-C8 179°; C5-O7-C8-C9 178°; hydrogen bond N6-H···O2 2.19 Å, 0.65